# Geometry (computed, gas phase, Å, at the energy minimum)

18
C5H9NO3
C -0.13 -1.11 0.98
C 1.14 0.67 0.38
O -0.03 2.66 -1.66
H 0.44 -3.01 0.66
H -0.63 3.42 -1.68
H 0.15 -2.66 2.23
C -0.68 1.69 -0.99
H -0.73 -0.57 1.71
H 0.76 0.33 -1.73
H 2.14 0.97 0.09
C 0.18 0.47 -0.82
H -0.33 -1.62 -1.09
H 0.73 1.43 1.06
C -0.60 -0.79 -0.44
O 1.21 -0.58 1.02
H -1.67 -0.64 -0.48
O -1.79 1.83 -0.55
N -0.17 -2.49 1.29

Structure: N[C@@H]1C[C@@H](C(=O)O)CO1